## Calculated enthalpies of isomers of C15H23N5O3Si (isolated molecules, 298.15 K, machine-learned potential, ±0.3 kcal/mol)

isomer,ΔH relative to the lowest isomer listed (kcal/mol)
C[Si](C)(C)c1cncc([C@@H](CO[C@H]2CCOO2)Cn2ncnn2)c1,0.0
C[Si](C)(C)c1cncc([C@@H](CO[C@@H]2CCOO2)Cn2ncnn2)c1,0.4